Proton affinities (computed, isolated molecules, 298.15 K, machine-learned potential, ±0.02 eV)

[SiH3]OCCc1ccccc1:

| ion formed | atom | proton affinity (eV) |
| --- | --- | --- |
| [SiH3][OH+]CCc1ccccc1 | O | 8.622 |

[SiH3]OCOc1ccccc1:

| ion formed | atom | proton affinity (eV) |
| --- | --- | --- |
| [SiH3]OC[OH+]c1ccccc1 | O | 8.210 |
| [SiH3][OH+]COc1ccccc1 | O | 8.210 |